**Heats of reaction, computed (isolated molecules, 298.15 K, from a machine-learned potential, ±0.8 kcal/mol)**

reaction: type, ΔH (kcal/mol), Gibbs energy of reaction (kcal/mol)
- CC(=O)OC(C[SiH3])=NO + [H][H] (hydrogen) = CC(=O)OC(C[SiH3])NO: hydrogenation of the C=N bond, -17.0, -8.4
- CC(=O)OC(C[SiH3])=NO + O (water) = CC(=O)O (acetic acid) + ON=C(O)C[SiH3]: hydrolysis of the C(=O)-O bond, -8.5, -10.1
- CC(=O)OC(C[SiH3])=NO + ClCl (chlorine) = O=C(CCl)OC(C[SiH3])=NO + Cl (hydrogen chloride): chlorination of a saturated carbon, -21.8, -21.2
- CC(=O)OC(C[SiH3])=NO + C (methane) = CC(=O)OC(C)=NO + C[SiH3]: exchange of groups with methane, 0.8, -0.7
- CC(=O)OC(C[SiH3])=NO + C (methane) = CC(=O)OC=NO + CC[SiH3]: exchange of groups with methane, 8.7, 6.3
- CC(=O)OC(C[SiH3])=NO + ClCl (chlorine) = CC(=O)OC(=NO)C([SiH3])Cl + Cl (hydrogen chloride): chlorination of a saturated carbon, -24.2, -23.2
- CCc1c[nH]c2cc(OC(C)=O)ccc12 + ClCl (chlorine) = CC(=O)Oc1ccc2c(C(C)Cl)c[nH]c2c1 + Cl (hydrogen chloride): chlorination of a saturated carbon, -30.7, -29.8
- CCc1c[nH]c2cc(OC(C)=O)ccc12 + ClCl (chlorine) = CCc1c[nH]c2c(Cl)c(OC(C)=O)ccc12 + Cl (hydrogen chloride): chlorination of the aromatic ring, -29.5, -29.0
- CCc1c[nH]c2cc(OC(C)=O)ccc12 + ClCl (chlorine) = CCc1c[nH]c2cc(OC(C)=O)cc(Cl)c12 + Cl (hydrogen chloride): chlorination of the aromatic ring, -29.0, -28.1
- CCc1c[nH]c2cc(OC(C)=O)ccc12 + O (water) = CC(=O)O (acetic acid) + CCc1c[nH]c2cc(O)ccc12: hydrolysis of the C(=O)-O bond, -1.6, -2.9
- CCc1c[nH]c2cc(OC(C)=O)ccc12 + O[N+](=O)[O-] (nitric acid) = CCc1c[nH]c2c([N+](=O)[O-])c(OC(C)=O)ccc12 + O (water): nitration of the aromatic ring with nitric acid, -30.4, -27.8
- CCc1c[nH]c2cc(OC(C)=O)ccc12 + O[N+](=O)[O-] (nitric acid) = CCc1c([N+](=O)[O-])[nH]c2cc(OC(C)=O)ccc12 + O (water): nitration of the aromatic ring with nitric acid, -31.1, -29.3
- CCc1c[nH]c2cc(OC(C)=O)ccc12 + C (methane) = CC (ethane) + CCc1c[nH]c2cc(OC=O)ccc12: exchange of groups with methane, 10.0, 9.8
- CCc1c[nH]c2cc(OC(C)=O)ccc12 + C (methane) = CC (ethane) + CC(=O)Oc1ccc2c(C)c[nH]c2c1: exchange of groups with methane, 2.4, 1.4